Conformers, computed (gas phase, atoms numbered as in the SMILES, hydrogens last, machine-learned potential, ±0.004 eV):

CCC/N=C\F

| conformer | shape | energy above the lowest (eV) |
| --- | --- | --- |
| 1 | C1-C2-C3-N4 175°; C2-C3-N4-C5 95° | 0.000 |
| 2 | C1-C2-C3-N4 62°; C2-C3-N4-C5 134° | 0.005 |
| 3 | C1-C2-C3-N4 179°; C2-C3-N4-C5 180° | 0.011 |

14
CCC/N=C\F conformer 1, 0.000 eV
C 0.032 -0.809 -1.873
C 0.421 -0.616 -0.416
C -0.681 0.084 0.366
N -0.330 0.160 1.779
C 0.224 1.184 2.219
F 0.520 2.279 1.478
H -0.148 0.150 -2.360
H 0.816 -1.323 -2.426
H -0.879 -1.401 -1.958
H 1.334 -0.023 -0.344
H 0.628 -1.578 0.054
H -0.868 1.071 -0.061
H -1.600 -0.498 0.295
H 0.531 1.320 3.246

14
CCC/N=C\F conformer 2, 0.005 eV
C -1.381 1.055 0.825
C -0.109 1.139 -0.004
C 0.793 -0.074 0.167
N 0.102 -1.275 -0.289
C 0.678 -2.093 -1.030
F 1.955 -1.981 -1.466
H -1.951 0.165 0.566
H -2.012 1.927 0.664
H -1.146 1.003 1.889
H 0.462 2.026 0.274
H -0.357 1.244 -1.062
H 1.740 0.075 -0.351
H 1.007 -0.218 1.228
H 0.220 -2.994 -1.411

14
CCC/N=C\F conformer 3, 0.011 eV
C 1.011 -1.604 0.977
C 1.017 -0.349 0.118
C -0.384 0.192 -0.090
N -0.346 1.405 -0.904
C -1.416 1.979 -1.179
F -2.633 1.554 -0.770
H 0.416 -2.393 0.514
H 2.018 -1.988 1.122
H 0.585 -1.403 1.961
H 1.461 -0.556 -0.856
H 1.626 0.428 0.581
H -1.012 -0.557 -0.577
H -0.849 0.414 0.874
H -1.495 2.879 -1.772

C#C[C@@H]1C[C@@H](NC(=O)Nc2nnon2)[C@@H](C(C)(C)Br)[C@@H]1CO

| conformer | shape | energy above the lowest (eV) |
| --- | --- | --- |
| 1 | C4-C5-N6-C7 -86°; C5-N6-C7-O8 7°; N6-C7-N9-C10 -178°; C7-N9-C10-N11 178°; C5-C15-C16-C17 -43° | 0.000 |
| 2 | C4-C5-N6-C7 -84°; C5-N6-C7-O8 6°; N6-C7-N9-C10 177°; C7-N9-C10-N11 54°; C5-C15-C16-C17 -167° | 0.023 |
| 3 | C4-C5-N6-C7 -112°; C5-N6-C7-O8 -3°; N6-C7-N9-C10 -3°; C7-N9-C10-N11 180°; C5-C15-C16-C17 -165°; hydrogen bond N6-H···N14 2.00 Å | 0.055 |
| 4 | C4-C5-N6-C7 -85°; C5-N6-C7-O8 -4°; N6-C7-N9-C10 -1°; C7-N9-C10-N11 -11°; C5-C15-C16-C17 -35°; hydrogen bond N6-H···N11 2.04 Å | 0.065 |
| 5 | C4-C5-N6-C7 -151°; C5-N6-C7-O8 -4°; N6-C7-N9-C10 3°; C7-N9-C10-N11 -3°; C5-C15-C16-C17 55°; hydrogen bond N6-H···N11 2.01 Å | 0.078 |

C#C[C@@H]1C[C@@H](NC(=O)Nc2nnon2)[C@H](C(C)(C)Br)[C@@H]1CO

| conformer | shape | energy above the lowest (eV) |
| --- | --- | --- |
| 1 | C4-C5-N6-C7 58°; C5-N6-C7-O8 -1°; N6-C7-N9-C10 -1°; C7-N9-C10-N11 179°; C5-C15-C16-C17 69°; hydrogen bond N6-H···N14 2.01 Å | 0.000 |
| 2 | C4-C5-N6-C7 -129°; C5-N6-C7-O8 -2°; N6-C7-N9-C10 0°; C7-N9-C10-N11 178°; C5-C15-C16-C17 78°; hydrogen bond N6-H···N14 2.00 Å | 0.013 |
| 3 | C4-C5-N6-C7 -119°; C5-N6-C7-O8 -2°; N6-C7-N9-C10 1°; C7-N9-C10-N11 179°; C5-C15-C16-C17 -57°; hydrogen bond N6-H···N14 2.00 Å | 0.109 |
| 4 | C4-C5-N6-C7 -75°; C5-N6-C7-O8 -2°; N6-C7-N9-C10 -1°; C7-N9-C10-N11 179°; C5-C15-C16-C17 65°; hydrogen bond N6-H···N14 2.01 Å | 0.116 |
| 5 | C4-C5-N6-C7 67°; C5-N6-C7-O8 -8°; N6-C7-N9-C10 -4°; C7-N9-C10-N11 -177°; C5-C15-C16-C17 171°; hydrogen bond N6-H···N14 2.03 Å | 0.125 |